**Heats of reaction (computed, gas phase, 298.15 K, from a machine-learned potential, ±0.6 kcal/mol)**

| reaction | ΔH (kcal/mol) |
| --- | --- |
| FCC1=NNCC1 + chlorine, ClCl → FCC1=NNCC1Cl + hydrogen chloride, Cl | -29.1 |
| FCC1=NNCC1 + hydrogen, [H][H] → FCC1CCNN1 | -12.9 |
| N#CCC1=NNCC1 + methane, C → hydrogen cyanide, C#N + CCC1=NNCC1 | 8.2 |
| N#CCC1=NNCC1 + methane, C → acetonitrile, CC#N + CC1=NNCC1 | -0.1 |
| NCC1=NNCC1 + methane, C → CC1=NNCC1 + methylamine, CN | 4.0 |
| NCC1=NNCC1 + chlorine, ClCl → NC(Cl)C1=NNCC1 + hydrogen chloride, Cl | -33.6 |